Bond strengths (computed, gas phase, 298.15 K, machine-learned potential, ±0.5 kcal/mol)

**CC1COC(=O)C1**

bond,radicals formed,bond dissociation enthalpy (kcal/mol)
C-C,[CH3] + O=C1C[CH]CO1,88.7
C-H,CC1[CH]C(=O)OC1 + [H],95.9
C-H,C[C]1COC(=O)C1 + [H],96.8
C-H,CC1[CH]OC(=O)C1 + [H],97.5
C-H,[CH2]C1COC(=O)C1 + [H],102.5

**CCC1COC(=O)C1N**

bond,radicals formed,bond dissociation enthalpy (kcal/mol)
C-H,CCC1COC(=O)[C]1N + [H],81.6
C-N,CCC1[CH]C(=O)OC1 + [NH2],82.7
C-C,[CH2]C + NC1[CH]COC1=O,89.5
C-C,[CH3] + [CH2]C1COC(=O)C1N,90.1
C-H,CCC1[CH]OC(=O)C1N + [H],97.7
C-H,CC[C]1COC(=O)C1N + [H],98.0
C-H,C[CH]C1COC(=O)C1N + [H],98.6
N-H,CCC1COC(=O)C1[NH] + [H],100.7
C-H,[CH2]CC1COC(=O)C1N + [H],101.3

**CCC1COC(=O)C1O**

bond,radicals formed,bond dissociation enthalpy (kcal/mol)
C-H,CCC1COC(=O)[C]1O + [H],85.6
C-C,[CH3] + [CH2]C1COC(=O)C1O,90.0
C-C,[CH2]C + O=C1OC[CH]C1O,90.7
C-O,CCC1[CH]C(=O)OC1 + [OH],91.0
C-H,CCC1[CH]OC(=O)C1O + [H],98.2
C-H,CC[C]1COC(=O)C1O + [H],99.1
C-H,C[CH]C1COC(=O)C1O + [H],99.2
C-H,[CH2]CC1COC(=O)C1O + [H],101.8
O-H,CCC1COC(=O)C1[O] + [H],108.4